**Computed enthalpies of isomers of C14H21N3O2S (isolated molecules, 298.15 K, ±1.3 kJ/mol)**

isomer: ΔH relative to the lowest isomer listed (kJ/mol)
- c1cc(NCCS[C@H]2CCC[C@H]3OCOC[C@@H]32)ncn1: 0.0
- c1cc(NCCS[C@H]2CCC[C@@H]3OCOC[C@H]32)ncn1: 9.9
- c1cc(NCCS[C@H]2CCC[C@H]3OCOC[C@H]32)ncn1: 22.9
- c1cc(NCCS[C@H]2CCC[C@@H]3OCOC[C@@H]32)ncn1: 28.9